**Vibrations (calculated, gas phase, harmonic)**

**NCO[C@@H](NN)N1CN[C@@H](/C=N/O)C1, C6H16N6O2**

Harmonic vibrations (cm^-1): 8, 40, 54, 72, 85, 114, 133, 186, 213, 235, 274, 293, 307, 323, 359, 378, 400, 404, 432, 484, 545, 612, 663, 750, 772, 817, 852, 884, 889, 920, 931, 945, 950, 970, 983, 1027, 1050, 1060, 1088, 1122, 1138, 1154, 1174, 1189, 1202, 1220, 1233, 1258, 1262, 1281, 1326, 1340, 1351, 1356, 1372, 1386, 1390, 1407, 1432, 1433, 1481, 1496, 1523, 1532, 1537, 1679, 1690, 1703, 2902, 2989, 3031, 3035, 3072, 3084, 3106, 3134, 3144, 3437, 3519, 3526, 3543, 3559, 3613, 3844
Zero-point energy: 162.6 kcal/mol
Entropy at 298.15 K (vibrations below 60 cm^-1 counted as 60): 514.9 J/(mol K)
Rotational constants (GHz): 0.984, 0.373, 0.343

**NCO[C@@]1(F)CCCCN(C=O)[C@@H]1C(N)=O, C9H16FN3O3**

Harmonic vibrations (cm^-1): 35, 55, 70, 101, 117, 137, 145, 189, 217, 233, 253, 285, 292, 302, 326, 341, 352, 367, 406, 429, 452, 477, 516, 540, 560, 617, 635, 688, 716, 786, 822, 844, 894, 904, 927, 937, 953, 962, 994, 1018, 1027, 1047, 1091, 1118, 1119, 1166, 1193, 1215, 1232, 1258, 1270, 1282, 1295, 1312, 1343, 1347, 1386, 1397, 1402, 1403, 1408, 1416, 1432, 1437, 1454, 1488, 1491, 1500, 1510, 1536, 1630, 1680, 1741, 1775, 3005, 3026, 3042, 3049, 3058, 3067, 3071, 3088, 3094, 3108, 3113, 3130, 3532, 3605, 3621, 3744
Zero-point energy: 168.2 kcal/mol
Entropy at 298.15 K (vibrations below 60 cm^-1 counted as 60): 524.6 J/(mol K)
Rotational constants (GHz): 0.631, 0.482, 0.460

**NCO[C@@]12CC[C@@H](C(N)=O)[C@@H]1O2, C7H12N2O3**

Harmonic vibrations (cm^-1): 20, 35, 68, 112, 151, 193, 210, 267, 304, 339, 389, 405, 422, 468, 532, 574, 603, 644, 676, 737, 758, 803, 855, 867, 893, 946, 958, 968, 980, 1011, 1056, 1074, 1106, 1118, 1158, 1203, 1215, 1244, 1249, 1291, 1302, 1307, 1343, 1368, 1402, 1413, 1421, 1470, 1490, 1500, 1518, 1628, 1683, 1767, 3059, 3064, 3075, 3092, 3119, 3147, 3149, 3178, 3523, 3606, 3607, 3747
Zero-point energy: 125.6 kcal/mol
Entropy at 298.15 K (vibrations below 60 cm^-1 counted as 60): 450.6 J/(mol K)
Rotational constants (GHz): 2.157, 0.542, 0.537

**NCO[C@@]12CCCCCC[C@H]1CCCC2, C13H25NO**

Harmonic vibrations (cm^-1): 38, 75, 95, 116, 138, 144, 214, 232, 259, 291, 297, 314, 328, 342, 350, 390, 403, 436, 452, 479, 515, 548, 568, 603, 714, 763, 790, 804, 816, 851, 868, 878, 886, 912, 940, 951, 965, 970, 985, 999, 1035, 1053, 1055, 1065, 1076, 1106, 1107, 1146, 1147, 1156, 1159, 1173, 1186, 1192, 1200, 1237, 1256, 1260, 1272, 1298, 1308, 1313, 1320, 1336, 1363, 1371, 1373, 1377, 1386, 1391, 1392, 1396, 1399, 1404, 1405, 1415, 1428, 1483, 1485, 1486, 1490, 1493, 1497, 1500, 1505, 1515, 1533, 1537, 1677, 3002, 3010, 3013, 3016, 3021, 3027, 3028, 3030, 3031, 3037, 3040, 3046, 3050, 3054, 3063, 3069, 3070, 3076, 3077, 3078, 3083, 3099, 3129, 3517, 3602
Zero-point energy: 234.1 kcal/mol
Entropy at 298.15 K (vibrations below 60 cm^-1 counted as 60): 496.4 J/(mol K)
Rotational constants (GHz): 0.751, 0.516, 0.396

**NCO[C@@H]1[C@@H]2CCCO[C@H]2C[C@H](F)O[C@@H]1C(=O)NC1CCOCC1, C16H27FN2O5**

Harmonic vibrations (cm^-1): 14, 24, 40, 50, 65, 72, 85, 94, 102, 107, 140, 171, 174, 206, 219, 236, 244, 276, 285, 326, 340, 358, 370, 375, 387, 393, 422, 438, 455, 466, 477, 485, 498, 544, 552, 560, 604, 648, 672, 715, 773, 782, 829, 831, 851, 852, 868, 892, 897, 904, 911, 931, 943, 950, 964, 992, 997, 1003, 1020, 1032, 1039, 1045, 1059, 1074, 1097, 1126, 1134, 1138, 1142, 1152, 1164, 1171, 1180, 1187, 1192, 1202, 1204, 1225, 1240, 1253, 1261, 1272, 1274, 1284, 1297, 1309, 1319, 1321, 1336, 1338, 1340, 1347, 1360, 1376, 1380, 1385, 1386, 1395, 1398, 1399, 1402, 1410, 1414, 1422, 1423, 1428, 1435, 1452, 1476, 1485, 1487, 1491, 1499, 1504, 1511, 1514, 1529, 1561, 1678, 1734, 2981, 2984, 2984, 3004, 3009, 3022, 3024, 3028, 3029, 3035, 3036, 3039, 3054, 3063, 3080, 3080, 3081, 3089, 3092, 3095, 3108, 3108, 3112, 3116, 3519, 3605, 3620
Zero-point energy: 278.1 kcal/mol
Entropy at 298.15 K (vibrations below 60 cm^-1 counted as 60): 660.9 J/(mol K)
Rotational constants (GHz): 0.523, 0.114, 0.110